Computed electron affinities of radicals (isolated molecules, 298.15 K, machine-learned potential, ±0.02 eV):

radical: anion | electron affinity (eV)
CN(C)c1cc(C[O])ccn1: CN(C)c1cc(C[O-])ccn1 | 2.307
[CH2]S(=O)(=O)c1ccnc(N(C)C)c1: [CH2-]S(=O)(=O)c1ccnc(N(C)C)c1 | 2.536
CN(C)c1cc([S])ccn1: CN(C)c1cc([S-])ccn1 | 2.715